# Calculated conformers (gas phase, atoms numbered as in the SMILES, hydrogens last, ±0.1 kcal/mol)

## C=CCCC(=N)OCP(C)C

conformer: shape | energy above the lowest (kcal/mol)
1: C1-C2-C3-C4 -116°; C2-C3-C4-C5 60°; C3-C4-C5-N6 -121°; C4-C5-O7-C8 -176°; C5-O7-C8-P9 -179° | 0.00
2: C1-C2-C3-C4 118°; C2-C3-C4-C5 176°; C3-C4-C5-N6 112°; C4-C5-O7-C8 178°; C5-O7-C8-P9 180° | 0.52
3: C1-C2-C3-C4 118°; C2-C3-C4-C5 -179°; C3-C4-C5-N6 -110°; C4-C5-O7-C8 -178°; C5-O7-C8-P9 -180° | 0.69
4: C1-C2-C3-C4 -4°; C2-C3-C4-C5 -66°; C3-C4-C5-N6 131°; C4-C5-O7-C8 179°; C5-O7-C8-P9 -180° | 1.12
5: C1-C2-C3-C4 117°; C2-C3-C4-C5 57°; C3-C4-C5-N6 -121°; C4-C5-O7-C8 -176°; C5-O7-C8-P9 132° | 1.13

## COCC(=O)C(=O)[N+](=O)[O-]

1: C1-O2-C3-C4 166°; O2-C3-C4-O5 163°; C3-C4-C6-O7 119°; C4-C6-N8-O9 -13° | 0.00
2: C1-O2-C3-C4 85°; O2-C3-C4-O5 -163°; C3-C4-C6-O7 -111°; C4-C6-N8-O9 -173° | 0.70
3: C1-O2-C3-C4 -93°; O2-C3-C4-O5 153°; C3-C4-C6-O7 -73°; C4-C6-N8-O9 164° | 1.79
4: C1-O2-C3-C4 -75°; O2-C3-C4-O5 0°; C3-C4-C6-O7 12°; C4-C6-N8-O9 76° | 2.22